## Enthalpies of homolysis of CC(=O)NCOC(=O)C(N)C(F)(F)F, computed (gas phase, 298.15 K, ±0.03 eV)

bond: radicals formed, enthalpy of homolysis (eV)
C-F: CC(=O)NCOC(=O)C(N)[C](F)F + [F], 5.496
N-H: CC(=O)[N]COC(=O)C(N)C(F)(F)F + [H], 4.853
N-H: CC(=O)NCOC(=O)C([NH])C(F)(F)F + [H], 4.548
C-O: CC(=O)NC[O] + NC([C]=O)C(F)(F)F, 4.403
C-H: CC(=O)N[CH]OC(=O)C(N)C(F)(F)F + [H], 4.365
C-N: CC([NH])=O + [CH2]OC(=O)C(N)C(F)(F)F, 4.313
C-H: [CH2]C(=O)NCOC(=O)C(N)C(F)(F)F + [H], 4.270
C-N: C[C]=O + [NH]COC(=O)C(N)C(F)(F)F, 4.266
C-C: [CH3] + NC(C(=O)OCN[C]=O)C(F)(F)F, 3.892
C-O: [CH2]NC(C)=O + NC(C([O])=O)C(F)(F)F, 3.846
C-N: CC(=O)NCOC(=O)[CH]C(F)(F)F + [NH2], 3.714
C-C: CC(=O)NCO[C]=O + N[CH]C(F)(F)F, 3.586
C-H: CC(=O)NCOC(=O)[C](N)C(F)(F)F + [H], 3.566
C-C: CC(=O)NCOC(=O)[CH]N + F[C](F)F, 3.317